Conformers, calculated (isolated molecules, atoms numbered as in the SMILES, hydrogens last, machine-learned potential, ±0.004 eV)

**C=C(C)[C@H](Nc1ccc(C#N)cc1)C(=O)O**

conformer: shape | energy above the lowest (eV)
1: C1-C2-C4-N5 -129°; C2-C4-N5-C6 87°; C4-N5-C6-C7 -19°; C2-C4-C14-O15 121°; C4-C14-O16-H28 -180°; hydrogen bond N5-H···O15 2.13 Å | 0.000
2: C1-C2-C4-N5 99°; C2-C4-N5-C6 175°; C4-N5-C6-C7 161°; C2-C4-C14-O15 91°; C4-C14-O16-H28 178° | 0.063
3: C1-C2-C4-N5 18°; C2-C4-N5-C6 80°; C4-N5-C6-C7 -12°; C2-C4-C14-O15 -74°; C4-C14-O16-H28 -178° | 0.093
4: C1-C2-C4-N5 -134°; C2-C4-N5-C6 177°; C4-N5-C6-C7 -19°; C2-C4-C14-O15 87°; C4-C14-O16-H28 177° | 0.096
5: C1-C2-C4-N5 -114°; C2-C4-N5-C6 154°; C4-N5-C6-C7 -156°; C2-C4-C14-O15 -78°; C4-C14-O16-H28 5° | 0.140

**O=C(C[SiH3])/N=C/c1ccc(C(F)(F)F)cc1**

1: O1-C2-C3-Si4 -89°; O1-C2-N5-C6 -42°; N5-C6-C7-C8 -179°; C9-C10-C11-F12 15° | 0.000
2: O1-C2-C3-Si4 -93°; O1-C2-N5-C6 -42°; N5-C6-C7-C8 -180°; C9-C10-C11-F12 -153° | 0.001
3: O1-C2-C3-Si4 -93°; O1-C2-N5-C6 -43°; N5-C6-C7-C8 179°; C9-C10-C11-F12 -33° | 0.002
4: O1-C2-C3-Si4 -94°; O1-C2-N5-C6 -42°; N5-C6-C7-C8 -179°; C9-C10-C11-F12 45° | 0.002